Heats of reaction (computed, gas phase, 298.15 K, ±0.02 eV)

{"reaction": "CCC(Br)B(O)O + ClCl = OB(O)C(Br)CCCl + Cl", "type": "chlorination of a saturated carbon", "heat_of_reaction_ev": -1.258}
{"reaction": "CCC(Br)B(O)O + Cl = CCC(Cl)B(O)O + Br", "type": "exchange of bromine for chlorine", "heat_of_reaction_ev": 0.090}